Calculated bonds broken and formed (gas phase, 298.15 K, bond dissociation enthalpies in kJ/mol, from a machine-learned potential, ±1.9 kJ/mol)

O=[N+]([O-])OCCO + hydrogen fluoride, F → O=[N+]([O-])OCCF + water, O: ΔH 5.2 kJ/mol
  broken: C-O in O=[N+]([O-])OCCO 397.4, F-H in hydrogen fluoride, F 570.3
  formed: C-F in O=[N+]([O-])OCCF 466.1, O-H in water, O 496.4